Distorted molecules: calculated positions (Å), displacements from the relaxed shape (Å), forces (eV/Å, ±0.009) and work on the way back, half of force times distance (eV); atoms in the order of the SMILES, hydrogens last

C/N=C(\Cc1ccc(C#N)cc1)C(F)F

25
positions, displacements, forces, work
C -0.985 -0.194 2.386 0.000 0.000 0.000 0.015 -0.025 0.036 0.000
N -1.956 0.552 1.607 0.000 0.000 0.000 -0.017 -0.005 0.007 0.000
C -1.549 1.310 0.674 0.000 0.000 0.000 0.007 0.018 -0.022 0.000
C -0.124 1.562 0.230 0.000 0.000 0.000 -0.003 0.005 -0.012 0.000
C 0.567 0.328 -0.299 0.000 0.000 0.000 -0.026 -0.001 -0.006 0.000
C -0.071 -0.506 -1.220 0.000 0.000 0.000 0.002 0.013 0.012 0.000
C 0.568 -1.632 -1.716 0.000 0.000 0.000 -0.097 0.019 -0.035 0.000
C 1.863 -1.937 -1.294 0.000 0.000 0.000 0.115 -0.155 -0.061 0.000
C 2.528 -3.100 -1.805 0.000 0.000 0.000 4.073 -7.084 -3.121 0.000
N 3.122 -4.132 -2.260 0.054 -0.093 -0.042 -4.135 7.188 3.171 0.512
C 2.511 -1.111 -0.376 0.000 0.000 0.000 0.028 0.053 0.052 0.000
C 1.859 0.011 0.115 0.000 0.000 0.000 0.026 -0.022 -0.004 0.000
C -2.627 2.039 -0.078 0.000 0.000 0.000 -0.022 0.003 -0.009 0.000
F -2.416 3.380 -0.002 0.000 0.000 0.000 0.002 -0.007 0.002 0.000
F -2.564 1.715 -1.401 0.000 0.000 0.000 -0.001 0.001 0.009 0.000
H -1.398 -0.373 3.375 0.000 0.000 0.000 0.010 0.008 -0.023 0.000
H -0.020 0.306 2.483 0.000 0.000 0.000 -0.008 -0.001 -0.004 0.000
H -0.819 -1.162 1.910 0.000 0.000 0.000 -0.005 0.006 0.002 0.000
H -0.133 2.334 -0.540 0.000 0.000 0.000 0.000 -0.010 0.008 0.000
H 0.444 1.963 1.071 0.000 0.000 0.000 0.002 0.001 0.004 0.000
H -1.073 -0.272 -1.552 0.000 0.000 0.000 0.005 -0.006 -0.004 0.000
H 0.072 -2.275 -2.428 0.000 0.000 0.000 0.002 -0.004 -0.004 0.000
H 3.512 -1.352 -0.052 0.000 0.000 0.000 0.004 -0.002 -0.001 0.000
H 2.362 0.647 0.831 0.000 0.000 0.000 0.002 0.003 0.003 0.000
H -3.619 1.807 0.300 0.000 0.000 0.000 0.020 0.003 -0.002 0.000

Sum of the work: 0.512 eV. Energy above the relaxed shape: 0.586 eV

COC/C=C\OCO

18
positions, displacements, forces, work
C 0.038 1.300 2.049 0.001 -0.003 0.011 -1.625 -0.558 1.978 -0.011
O 0.650 2.245 1.291 0.026 0.011 0.133 0.085 1.817 -2.303 0.142
C 0.358 2.053 -0.011 -0.054 0.168 0.191 -0.727 -4.320 -6.340 0.949
C 1.262 0.603 -0.666 0.056 -0.081 -0.053 -2.214 4.353 3.019 0.318
C 0.650 -0.555 -0.794 -0.030 -0.061 0.150 -1.095 1.510 -1.195 0.119
O -0.702 -0.701 -0.956 -0.031 0.004 0.016 0.011 -1.558 -0.455 0.007
C -1.094 -2.220 -1.397 -0.055 -0.180 -0.173 -0.637 4.547 9.322 1.198
O -0.628 -2.935 -0.293 0.076 -0.039 -0.117 -1.550 -0.528 0.489 0.077
H 0.522 0.310 1.929 0.054 0.004 0.013 -0.244 0.360 0.174 0.005
H -1.140 1.151 1.698 -0.096 -0.090 -0.176 2.766 0.607 1.452 0.288
H 0.332 1.807 3.038 0.106 0.152 -0.009 -1.598 -1.791 -0.508 0.219
H 0.644 2.746 -0.844 -0.081 -0.009 -0.069 0.083 0.411 1.880 0.070
H -0.805 1.684 -0.412 -0.152 -0.029 -0.029 2.804 1.212 2.070 0.261
H 2.325 0.725 -0.587 0.042 -0.041 0.037 0.286 -0.289 -0.141 -0.009
H 1.354 -1.205 -1.158 0.065 0.143 0.056 0.808 -3.030 -0.690 0.210
H -2.097 -1.950 -1.436 0.015 0.054 -0.035 -1.797 -0.781 -0.896 0.019
H -0.435 -2.346 -2.056 0.083 0.076 0.044 4.062 -1.653 -6.290 0.033
H -1.106 -2.664 0.538 0.104 -0.028 -0.059 0.580 -0.308 -1.567 -0.081

Sum of the work: 3.813 eV. Energy above the relaxed shape: 4.383 eV

C=C(C)N(C(=O)O)[N+](=O)[O-]

16
positions, displacements, forces, work
C -0.396 1.212 -1.563 0.000 0.000 0.000 -0.040 -0.013 0.094 0.000
C -0.021 0.155 -0.852 0.000 0.000 0.000 0.057 0.038 -0.210 0.000
C 0.599 -1.098 -1.368 0.000 0.000 0.000 0.021 -0.032 0.028 0.000
N -0.188 0.223 0.585 0.000 0.000 0.000 1.396 0.464 -0.004 0.000
C 0.965 0.572 1.372 0.000 0.000 0.000 5.614 1.805 -3.386 0.000
O 2.162 0.948 0.681 0.200 0.062 -0.115 -7.684 -2.433 4.388 1.096
O 0.826 0.543 2.679 0.000 0.000 0.000 0.850 0.256 -1.093 0.000
N -1.309 -0.424 1.087 0.000 0.000 0.000 -0.247 -0.188 0.093 0.000
O -1.479 -0.437 2.308 0.000 0.000 0.000 0.105 0.062 0.084 0.000
O -2.061 -0.915 0.280 0.000 0.000 0.000 0.150 0.103 0.055 0.000
H -0.819 2.083 -1.086 0.000 0.000 0.000 0.017 0.000 -0.013 0.000
H -0.273 1.216 -2.635 0.000 0.000 0.000 0.005 -0.009 0.001 0.000
H 0.001 -1.965 -1.090 0.000 0.000 0.000 -0.013 -0.016 -0.008 0.000
H 0.673 -1.062 -2.452 0.000 0.000 0.000 -0.014 0.017 0.018 0.000
H 1.598 -1.216 -0.951 0.000 0.000 0.000 -0.005 0.029 0.006 0.000
H -0.077 0.227 2.890 0.000 0.000 0.000 -0.212 -0.083 -0.053 0.000

Sum of the work: 1.096 eV. Energy above the relaxed shape: 1.443 eV

CS(=O)(=O)[C@@H](Cl)CC[N+](=O)[O-]

19
positions, displacements, forces, work
C 1.625 -0.730 2.295 0.000 0.000 0.000 -0.872 -0.323 0.145 0.000
S 0.048 -0.349 1.510 -0.086 -0.064 0.040 10.192 9.337 -4.717 0.831
O -0.939 -1.090 1.969 0.000 0.000 0.000 -7.969 -5.826 3.714 0.000
O 0.025 1.148 1.488 0.000 0.000 0.000 -0.645 -2.876 0.320 0.000
C 0.414 -0.716 -0.259 0.000 0.000 0.000 -0.620 -0.164 0.531 0.000
Cl 0.952 -2.403 -0.372 0.000 0.000 0.000 0.024 -0.139 -0.090 0.000
C -0.865 -0.539 -1.067 0.000 0.000 0.000 0.078 -0.028 -0.145 0.000
C -1.384 0.879 -1.193 0.000 0.000 0.000 0.014 0.011 0.016 0.000
N -0.461 1.781 -1.960 0.000 0.000 0.000 -0.015 -0.024 0.012 0.000
O -0.806 2.943 -2.056 0.000 0.000 0.000 0.000 0.006 -0.002 0.000
O 0.555 1.302 -2.445 0.000 0.000 0.000 0.001 0.000 -0.003 0.000
H 1.498 -0.363 3.311 0.000 0.000 0.000 0.076 -0.029 0.048 0.000
H 1.745 -1.807 2.284 0.000 0.000 0.000 0.137 -0.049 0.101 0.000
H 2.459 -0.225 1.815 0.000 0.000 0.000 -0.273 0.070 -0.168 0.000
H 1.220 -0.084 -0.622 0.000 0.000 0.000 -0.054 0.051 0.300 0.000
H -1.648 -1.140 -0.603 0.000 0.000 0.000 -0.037 -0.021 -0.042 0.000
H -0.672 -0.947 -2.057 0.000 0.000 0.000 -0.054 -0.003 -0.004 0.000
H -2.315 0.895 -1.753 0.000 0.000 0.000 -0.011 0.001 -0.018 0.000
H -1.538 1.377 -0.241 0.000 0.000 0.000 0.030 0.003 0.004 0.000

Sum of the work: 0.831 eV. Energy above the relaxed shape: 0.760 eV

O=C(O)[C@@H]1C=C(S)C1

14
positions, displacements, forces, work
O 1.418 -0.915 -1.678 0.000 0.000 0.000 -0.046 0.019 0.002 0.000
C 0.231 -0.844 -1.496 0.000 0.000 0.000 0.067 -0.044 0.028 0.000
O -0.667 -0.948 -2.499 0.000 0.000 0.000 -0.023 0.010 0.026 0.000
C -0.456 -0.609 -0.182 0.000 0.000 0.000 0.045 0.015 -0.131 0.000
C -0.942 0.818 0.024 0.000 0.000 0.000 0.249 -0.634 -0.326 0.000
C -0.133 1.018 1.077 0.000 0.000 0.000 -1.762 0.768 -0.962 0.000
S -0.279 2.469 2.036 -0.350 0.126 -0.149 4.490 -1.922 1.990 1.055
C 0.481 -0.365 1.034 0.000 0.000 0.000 0.123 0.006 0.307 0.000
H -0.157 -1.066 -3.310 0.000 0.000 0.000 0.019 -0.005 -0.015 0.000
H -1.215 -1.376 -0.030 0.000 0.000 0.000 -0.004 -0.015 0.036 0.000
H -1.678 1.413 -0.494 0.000 0.000 0.000 -0.006 0.006 0.007 0.000
H 1.238 1.921 2.681 0.000 0.000 0.000 -3.180 1.786 -0.962 0.000
H 0.268 -0.991 1.899 0.000 0.000 0.000 0.011 -0.006 -0.008 0.000
H 1.539 -0.401 0.788 0.000 0.000 0.000 0.015 0.016 0.010 0.000

Sum of the work: 1.055 eV. Energy above the relaxed shape: 1.414 eV

O=CC[C@@H](C=O)C(=O)O

15
positions, displacements, forces, work
O 0.154 -2.592 -0.217 0.033 -0.072 -0.123 -6.501 -6.718 8.508 0.389
C 0.722 -1.844 -0.791 0.018 -0.004 0.113 4.721 7.424 -8.693 0.464
C 0.878 -0.233 -0.776 -0.040 0.127 -0.022 0.978 -5.467 7.324 0.447
C 0.066 0.277 0.449 -0.082 0.063 0.038 2.011 -2.498 -0.976 0.180
C 0.601 1.680 0.846 -0.029 0.082 0.031 1.455 -4.076 -1.916 0.218
O 1.690 2.001 0.437 0.076 -0.113 0.085 -0.857 1.184 0.600 0.074
C -1.416 0.167 0.131 -0.079 -0.081 -0.001 3.267 2.411 6.089 0.230
O -1.986 -0.033 -0.843 -0.140 -0.069 0.091 -2.006 -1.113 -3.841 -0.004
O -2.046 0.603 1.324 -0.012 0.026 0.089 -0.836 -0.724 -2.411 0.112
H 1.105 -2.311 -1.705 -0.029 -0.017 0.107 1.470 0.787 -1.010 0.082
H 0.613 0.066 -1.652 -0.024 -0.063 0.036 -1.588 2.119 -5.311 0.143
H 1.953 -0.306 -0.635 -0.035 -0.127 -0.009 0.206 1.236 0.046 0.082
H 0.287 -0.505 1.391 0.022 -0.089 0.092 -0.655 2.228 -2.223 0.209
H -0.033 1.930 1.601 -0.057 -0.171 0.017 -1.250 2.893 2.516 0.190
H -2.918 0.648 0.886 0.048 0.058 -0.096 -0.416 0.315 1.301 0.063

Sum of the work: 2.878 eV. Energy above the relaxed shape: 2.977 eV